Electron affinities of radicals, calculated (gas phase, 298.15 K, ±1.9 kJ/mol)

radical: anion | electron affinity (kJ/mol)
- O=C[CH]COO: O=C[CH-]COO | 244.4
- [O]OCCC=O: O=CCCO[O-] | 163.2
- [O]OCCCCO: [O-]OCCCCO | 202.2
- [O]OCCBr: [O-]OCCBr | 164.5
- [O]OCCC(F)(F)F: [O-]OCCC(F)(F)F | 166.8
- [O]OCCC1CC1: [O-]OCCC1CC1 | 130.8
- [O]OCCCCl: [O-]OCCCCl | 153.6
- [O]OCCc1cccs1: [O-]OCCc1cccs1 | 155.2
- [C]#CC(C)OS(C)(=O)=O: [C-]#CC(C)OS(C)(=O)=O | 375.6
- C#CC(C)OS([CH2])(=O)=O: C#CC(C)OS([CH2-])(=O)=O | 250.7
- [CH2]S(=O)(=O)OC(C)Br: [CH2-]S(=O)(=O)OC(C)Br | 266.5
- [CH2]S(=O)(=O)OC(C)C: [CH2-]S(=O)(=O)OC(C)C | 230.8
- C[C](C=O)OS(C)(=O)=O: C[C-](C=O)OS(C)(=O)=O | 234.9
- [CH2]S(=O)(=O)OC(C)C=O: [CH2-]S(=O)(=O)OC(C)C=O | 267.2
- CC(C[O])OS(C)(=O)=O: CC(C[O-])OS(C)(=O)=O | 267.6
- [CH2]S(=O)(=O)OC(C)CO: [CH2-]S(=O)(=O)OC(C)CO | 256.4